Calculated conformers (isolated molecules, atoms numbered as in the SMILES, hydrogens last, machine-learned potential, ±0.4 kJ/mol):

**C[S@@](=O)[C@@H]1NC(=O)[C@H]1c1ccccc1**

conformer: shape | energy above the lowest (kJ/mol)
- 1: C1-S2-C4-N5 -180°; C6-C8-C9-C10 -142° | 0.00
- 2: C1-S2-C4-N5 -179°; C6-C8-C9-C10 134° | 1.64
- 3: C1-S2-C4-N5 -62°; C6-C8-C9-C10 2° | 4.58
- 4: C1-S2-C4-N5 49°; C6-C8-C9-C10 159° | 5.09

**C[S@@](=O)[C@H]1NC(=O)[C@@H]1c1ccccc1**

- 1: C1-S2-C4-N5 -177°; C6-C8-C9-C10 137° | 0.00
- 2: C1-S2-C4-N5 72°; C6-C8-C9-C10 27° | 2.13
- 3: C1-S2-C4-N5 -175°; C6-C8-C9-C10 -142° | 2.72

**C[S@@](=O)[C@H]1NC(=O)[C@H]1c1ccccc1**

- 1: C1-S2-C4-N5 -52°; C6-C8-C9-C10 -23° | 0.00
- 2: C1-S2-C4-N5 61°; C6-C8-C9-C10 172° | 3.48
- 3: C1-S2-C4-N5 -168°; C6-C8-C9-C10 26° | 10.55